## Computed loss of hydrogen from the alcohol by substituent (isolated molecules, 298.15 K, ±2 kJ/mol)

| substituent | molecule | product | reaction enthalpy (kJ/mol) |
| --- | --- | --- | --- |
| H | CC(Br)CO | CC(Br)C=O + [H][H] | 85.3 |
| ethyl | CCCC(Br)CO | CCCC(Br)C=O + [H][H] | 85.4 |
| cyano | N#CCC(Br)CO | N#CCC(Br)C=O + [H][H] | 89.9 |
| dimethylamino | CN(C)CC(Br)CO | CN(C)CC(Br)C=O + [H][H] | 91.8 |
| acetoxy | CC(=O)OCC(Br)CO | CC(=O)OCC(Br)C=O + [H][H] | 94.3 |